Computed enthalpies of isomers (gas phase, 298.15 K, ±0.01 eV)

**C11H11NO2**

isomer,relative enthalpy (eV)
C=C[C@H](O/C=C\CC#N)c1ccco1,0.000
C=C[C@H](O/C=C/CC#N)c1ccco1,0.018

**C7H9NO5**

isomer,relative enthalpy (eV)
NC(=O)CC(=O)/C=C(\O)CC(=O)O,0.000
NC(=O)CC(=O)/C=C(/O)CC(=O)O,0.221